Reaction energies, computed (gas phase, 298.15 K, from a machine-learned potential, ±0.03 eV):

{"reaction": "CC(=O)NC(C)CCC=O + hydrogen cyanide (C#N) -> CC(=O)NC(C)CCC(O)C#N", "type": "addition of hydrogen cyanide to the carbonyl group", "delta_h_ev": -0.577, "delta_g_ev": -0.089}
{"reaction": "CC(=O)NC(C)CCCN + water (O) -> acetic acid (CC(=O)O) + CC(N)CCCN", "type": "hydrolysis of the C(=O)-N bond", "delta_h_ev": 0.316, "delta_g_ev": 0.189}
{"reaction": "CC(=O)NC(C)CCCO + methane (C) -> 1-butanol (CCCCO) + CCNC(C)=O", "type": "exchange of groups with methane", "delta_h_ev": 0.408, "delta_g_ev": 0.211}